# Conformers (calculated, gas phase, atoms numbered as in the SMILES, hydrogens last, ±0.1 kcal/mol)

## O=C1C[C@H]([N+](=O)[O-])CCN1Cl

| conformer | shape | relative energy (kcal/mol) |
| --- | --- | --- |
| 1 | C3-C4-N5-O6 158° | 0.00 |
| 2 | C3-C4-N5-O6 -62° | 0.72 |
| 3 | C3-C4-N5-O6 -70° | 3.55 |
| 4 | C3-C4-N5-O6 -75° | 4.87 |

## C#CNC(=S)NN

| conformer | shape | relative energy (kcal/mol) |
| --- | --- | --- |
| 1 | C2-N3-C4-S5 -179°; N3-C4-N6-N7 -180°; C4-N6-N7-H11 -57° | 0.00 |
| 2 | C2-N3-C4-S5 0°; N3-C4-N6-N7 1°; C4-N6-N7-H11 -120° | 3.39 |
| 3 | C2-N3-C4-S5 -1°; N3-C4-N6-N7 -173°; C4-N6-N7-H11 32° | 5.49 |
| 4 | C2-N3-C4-S5 -180°; N3-C4-N6-N7 -1°; C4-N6-N7-H11 60° | 6.96 |

## Cc1nccc(C#C[C@H]2[C@H](CNN)CS[C@H]2[N+](=O)[O-])n1

| conformer | shape | relative energy (kcal/mol) |
| --- | --- | --- |
| 1 | C9-C10-C11-N12 -65°; C10-C11-N12-N13 82°; C11-N12-N13-H31 -165°; S15-C16-N17-O18 -135° | 0.00 |
| 2 | C9-C10-C11-N12 -58°; C10-C11-N12-N13 -92°; C11-N12-N13-H31 158°; S15-C16-N17-O18 -132° | 0.17 |
| 3 | C9-C10-C11-N12 180°; C10-C11-N12-N13 -177°; C11-N12-N13-H31 -86°; S15-C16-N17-O18 -133° | 0.50 |
| 4 | C9-C10-C11-N12 173°; C10-C11-N12-N13 82°; C11-N12-N13-H31 -155°; S15-C16-N17-O18 49° | 0.89 |
| 5 | C9-C10-C11-N12 -52°; C10-C11-N12-N13 -171°; C11-N12-N13-H31 84°; S15-C16-N17-O18 48° | 0.90 |